**Isomers of C7H12O, computed (isolated molecules, 298.15 K, ±0.18 kcal/mol)**

isomer,enthalpy above the lowest of these (kcal/mol)
OC/C=C/C1CCC1,0.0
OC/C=C\C1CCC1,1.7